# Vibrations, computed (isolated molecules, harmonic)

## C=CCC[C@@](N)(C#N)c1ccc(N)cc1, C12H15N3

Frequencies (harmonic, cm-1): 38, 40, 61, 76, 115, 128, 137, 216, 226, 228, 278, 290, 319, 349, 380, 403, 417, 424, 447, 465, 530, 595, 610, 628, 636, 650, 702, 745, 776, 833, 837, 848, 867, 926, 938, 952, 963, 981, 995, 1020, 1033, 1068, 1074, 1098, 1128, 1150, 1156, 1205, 1220, 1258, 1287, 1310, 1316, 1325, 1334, 1359, 1362, 1392, 1460, 1468, 1483, 1500, 1558, 1632, 1653, 1658, 1676, 1695, 2272, 3026, 3032, 3081, 3102, 3138, 3147, 3174, 3174, 3193, 3201, 3236, 3492, 3572, 3582, 3675
Zero-point energy: 658.1 kJ/mol
Entropy at 298.15 K (vibrations below 60 cm^-1 counted as 60): 514.3 J/(mol K)
Rotational constants (GHz): 0.746, 0.409, 0.330

## COC(=O)[C@@H]1CCC[C@@H](c2ccccc2)O1, C13H16O3

Frequencies (harmonic, cm-1): 19, 30, 48, 97, 108, 147, 155, 176, 230, 257, 278, 310, 350, 363, 409, 413, 468, 524, 541, 578, 627, 632, 676, 710, 768, 794, 816, 853, 859, 885, 897, 923, 930, 968, 988, 1003, 1005, 1020, 1032, 1050, 1066, 1084, 1098, 1120, 1158, 1172, 1185, 1193, 1196, 1211, 1226, 1242, 1264, 1290, 1309, 1329, 1347, 1354, 1371, 1378, 1390, 1403, 1415, 1477, 1480, 1489, 1491, 1497, 1503, 1509, 1534, 1635, 1657, 1804, 3023, 3030, 3050, 3053, 3067, 3075, 3087, 3091, 3115, 3150, 3171, 3180, 3181, 3191, 3200, 3207
Zero-point energy: 709.9 kJ/mol
Entropy at 298.15 K (vibrations below 60 cm^-1 counted as 60): 502.4 J/(mol K)
Rotational constants (GHz): 1.251, 0.275, 0.257

## C=CCSSCCC, C6H12S2

Frequencies (harmonic, cm-1): 43, 68, 79, 86, 119, 198, 236, 243, 261, 316, 384, 409, 524, 594, 722, 744, 748, 857, 875, 918, 938, 960, 1014, 1060, 1076, 1096, 1120, 1235, 1249, 1251, 1260, 1322, 1328, 1374, 1416, 1442, 1466, 1472, 1500, 1507, 1515, 1686, 3035, 3038, 3046, 3047, 3083, 3106, 3114, 3117, 3118, 3146, 3160, 3240
Zero-point energy: 442.4 kJ/mol
Entropy at 298.15 K (vibrations below 60 cm^-1 counted as 60): 436.3 J/(mol K)
Rotational constants (GHz): 1.818, 0.866, 0.734